Computed bond dissociation enthalpy by substituent (gas phase, 298.15 K, ±2 kJ/mol):

| substituent | molecule | product | bond dissociation enthalpy (kJ/mol) |
| --- | --- | --- | --- |
| formyl | O=CCC(O)Cc1ccccc1 | [CH2]C=O + O[CH]Cc1ccccc1 | 342 |
| acetamido | CC(=O)NCC(O)Cc1ccccc1 | [CH2]NC(C)=O + O[CH]Cc1ccccc1 | 352 |
| methyl | CCC(O)Cc1ccccc1 | [CH2]C + O[CH]Cc1ccccc1 | 363 |
| isopropyl | CC(C)CC(O)Cc1ccccc1 | [CH2]C(C)C + O[CH]Cc1ccccc1 | 365 |
| hydroxymethyl | OCCC(O)Cc1ccccc1 | [CH2]CO + O[CH]Cc1ccccc1 | 371 |